Vibrations (calculated, gas phase, harmonic)

N#CCC/N=C/CC(=O)O, C6H8N2O2:

Vibrational wavenumbers, cm⁻¹: 25, 35, 66, 84, 121, 190, 274, 320, 358, 378, 438, 519, 569, 582, 648, 658, 831, 862, 872, 921, 1004, 1030, 1068, 1093, 1133, 1165, 1223, 1246, 1263, 1302, 1358, 1376, 1394, 1431, 1452, 1471, 1508, 1733, 1817, 2298, 3008, 3052, 3058, 3074, 3101, 3127, 3128, 3768
Zero-point energy: 87.8 kcal/mol
Entropy at 298.15 K (vibrations below 60 cm^-1 counted as 60): 430.5 J/(mol K)
Rotational constants (GHz): 3.087, 0.538, 0.499

N#CCC/N=C\CC(=O)O, C6H8N2O2:

Vibrational wavenumbers, cm⁻¹: 28, 31, 78, 86, 141, 199, 272, 294, 368, 440, 468, 519, 571, 597, 652, 662, 815, 846, 869, 921, 1007, 1033, 1039, 1073, 1105, 1164, 1233, 1239, 1265, 1297, 1359, 1379, 1387, 1431, 1446, 1471, 1518, 1716, 1824, 2297, 3032, 3055, 3074, 3097, 3101, 3128, 3150, 3771
Zero-point energy: 88.0 kcal/mol
Entropy at 298.15 K (vibrations below 60 cm^-1 counted as 60): 425.7 J/(mol K)
Rotational constants (GHz): 2.318, 0.706, 0.611

N#CCC/N=C/O, C4H6N2O:

Vibrational wavenumbers, cm⁻¹: 55, 100, 191, 214, 335, 372, 413, 567, 599, 616, 844, 889, 993, 1024, 1059, 1097, 1202, 1239, 1270, 1354, 1364, 1384, 1414, 1472, 1511, 1740, 2299, 3008, 3072, 3097, 3125, 3126, 3771
Zero-point energy: 64.1 kcal/mol
Entropy at 298.15 K (vibrations below 60 cm^-1 counted as 60): 356.2 J/(mol K)
Rotational constants (GHz): 4.384, 1.720, 1.321

N#CCC/N=C/[N+](=O)[O-], C4H5N3O2:

Vibrational wavenumbers, cm⁻¹: 31, 50, 106, 145, 177, 246, 353, 379, 403, 523, 585, 694, 766, 849, 892, 948, 974, 1026, 1080, 1100, 1236, 1263, 1312, 1365, 1377, 1392, 1472, 1513, 1625, 1736, 2301, 3029, 3078, 3118, 3132, 3148
Zero-point energy: 62.1 kcal/mol
Entropy at 298.15 K (vibrations below 60 cm^-1 counted as 60): 396.1 J/(mol K)
Rotational constants (GHz): 3.050, 0.894, 0.788

N#CCC/N=C\[N+](=O)[O-], C4H5N3O2:

Vibrational wavenumbers, cm⁻¹: 17, 56, 90, 179, 207, 307, 350, 362, 401, 535, 604, 647, 804, 835, 853, 913, 924, 1004, 1040, 1082, 1239, 1277, 1333, 1368, 1373, 1398, 1463, 1473, 1611, 1746, 2302, 3068, 3075, 3119, 3130, 3206
Zero-point energy: 62.0 kcal/mol
Entropy at 298.15 K (vibrations below 60 cm^-1 counted as 60): 393.4 J/(mol K)
Rotational constants (GHz): 3.931, 0.782, 0.731

N#CCC/N=C/c1ccc(C(F)(F)F)cc1, C11H9F3N2:

Vibrational wavenumbers, cm⁻¹: 6, 24, 34, 57, 85, 138, 141, 188, 216, 258, 271, 361, 367, 394, 409, 427, 434, 486, 514, 584, 587, 609, 643, 674, 752, 776, 842, 855, 862, 865, 897, 970, 988, 1003, 1030, 1036, 1071, 1090, 1099, 1126, 1179, 1197, 1209, 1235, 1252, 1262, 1335, 1337, 1359, 1360, 1378, 1410, 1447, 1471, 1508, 1557, 1627, 1669, 1703, 2298, 3003, 3024, 3073, 3098, 3126, 3184, 3200, 3217, 3221
Zero-point energy: 114.5 kcal/mol
Entropy at 298.15 K (vibrations below 60 cm^-1 counted as 60): 509.2 J/(mol K)
Rotational constants (GHz): 1.461, 0.190, 0.185